Vibrations of CCO[C@H](C(C)=O)[P@](C)[C@@H]1C[C@@H]2CCCC[C@H](NC)[C@@H]2O1, C16H30NO3P, calculated (isolated molecules, harmonic):

Frequencies (harmonic, cm-1): 16, 26, 44, 50, 60, 85, 97, 109, 118, 136, 150, 152, 165, 172, 180, 198, 203, 239, 245, 250, 260, 279, 293, 312, 325, 333, 352, 378, 391, 402, 453, 478, 519, 529, 551, 574, 580, 657, 692, 707, 719, 738, 806, 823, 827, 841, 845, 858, 889, 898, 901, 910, 928, 944, 963, 992, 1010, 1012, 1029, 1030, 1047, 1063, 1070, 1084, 1096, 1107, 1128, 1139, 1145, 1154, 1160, 1170, 1191, 1200, 1209, 1220, 1233, 1238, 1256, 1261, 1294, 1298, 1307, 1310, 1320, 1323, 1328, 1347, 1355, 1366, 1375, 1383, 1394, 1395, 1400, 1405, 1406, 1419, 1422, 1440, 1461, 1463, 1466, 1473, 1474, 1478, 1487, 1488, 1492, 1493, 1495, 1500, 1507, 1509, 1526, 1535, 1758, 2911, 2961, 2968, 2986, 2997, 3006, 3011, 3020, 3022, 3026, 3030, 3038, 3042, 3044, 3049, 3053, 3062, 3066, 3076, 3078, 3089, 3113, 3122, 3123, 3131, 3132, 3134, 3146, 3170, 3519
Zero-point energy: 12.269 eV
Entropy at 298.15 K (vibrations below 60 cm^-1 counted as 60): 674.2 J/(mol K)
Rotational constants (GHz): 0.527, 0.164, 0.151